Calculated bond dissociation enthalpy by substituent (isolated molecules, 298.15 K, from a machine-learned potential, ±0.03 eV):

substituent: molecule, product, bond dissociation enthalpy (eV)
amino: CN(C)c1cccc(NCN)c1, CN(C)c1[c]c(NCN)ccc1 + [H], 4.795
mercapto: CN(C)c1cccc(NCS)c1, CN(C)c1[c]c(NCS)ccc1 + [H], 4.796
methylthio: CSCNc1cccc(N(C)C)c1, CSCNc1[c]c(N(C)C)ccc1 + [H], 4.804
ethyl: CCCNc1cccc(N(C)C)c1, CCCNc1[c]c(N(C)C)ccc1 + [H], 4.815
aminomethyl: CN(C)c1cccc(NCCN)c1, CN(C)c1[c]c(NCCN)ccc1 + [H], 4.818
trifluoromethyl: CN(C)c1cccc(NCC(F)(F)F)c1, CN(C)c1[c]c(NCC(F)(F)F)ccc1 + [H], 4.819
vinyl: C=CCNc1cccc(N(C)C)c1, C=CCNc1[c]c(N(C)C)ccc1 + [H], 4.827
acetyl: CC(=O)CNc1cccc(N(C)C)c1, CC(=O)CNc1[c]c(N(C)C)ccc1 + [H], 4.828
methoxycarbonyl: COC(=O)CNc1cccc(N(C)C)c1, COC(=O)CNc1[c]c(N(C)C)ccc1 + [H], 4.829
carboxy: CN(C)c1cccc(NCC(=O)O)c1, CN(C)c1[c]c(NCC(=O)O)ccc1 + [H], 4.836
fluoro: CN(C)c1cccc(NCF)c1, CN(C)c1[c]c(NCF)ccc1 + [H], 4.837
methoxy: COCNc1cccc(N(C)C)c1, COCNc1[c]c(N(C)C)ccc1 + [H], 4.863